# Conformers, calculated (isolated molecules, atoms numbered as in the SMILES, hydrogens last, from a machine-learned potential, ±0.004 eV)

## C=CCC[SiH2]c1ccncc1

| conformer | shape | relative energy (eV) |
| --- | --- | --- |
| 1 | C1-C2-C3-C4 125°; C2-C3-C4-Si5 -62°; C3-C4-Si5-C6 -50°; C4-Si5-C6-C7 103° | 0.000 |
| 2 | C1-C2-C3-C4 118°; C2-C3-C4-Si5 179°; C3-C4-Si5-C6 60°; C4-Si5-C6-C7 74° | 0.013 |
| 3 | C1-C2-C3-C4 -118°; C2-C3-C4-Si5 180°; C3-C4-Si5-C6 61°; C4-Si5-C6-C7 79° | 0.014 |
| 4 | C1-C2-C3-C4 0°; C2-C3-C4-Si5 -179°; C3-C4-Si5-C6 -58°; C4-Si5-C6-C7 108° | 0.014 |
| 5 | C1-C2-C3-C4 0°; C2-C3-C4-Si5 -180°; C3-C4-Si5-C6 -180°; C4-Si5-C6-C7 89° | 0.029 |

## C=CCCO/C=C/C(C)C

| conformer | shape | relative energy (eV) |
| --- | --- | --- |
| 1 | C1-C2-C3-C4 117°; C2-C3-C4-O5 177°; C3-C4-O5-C6 179°; C4-O5-C6-C7 1°; C6-C7-C8-C9 119° | 0.000 |
| 2 | C1-C2-C3-C4 -120°; C2-C3-C4-O5 66°; C3-C4-O5-C6 -179°; C4-O5-C6-C7 1°; C6-C7-C8-C9 -117° | 0.019 |
| 3 | C1-C2-C3-C4 121°; C2-C3-C4-O5 64°; C3-C4-O5-C6 -179°; C4-O5-C6-C7 0°; C6-C7-C8-C9 2° | 0.024 |
| 4 | C1-C2-C3-C4 117°; C2-C3-C4-O5 178°; C3-C4-O5-C6 179°; C4-O5-C6-C7 1°; C6-C7-C8-C9 -122° | 0.028 |
| 5 | C1-C2-C3-C4 122°; C2-C3-C4-O5 -66°; C3-C4-O5-C6 178°; C4-O5-C6-C7 1°; C6-C7-C8-C9 122° | 0.045 |

## C=CCCO/C=C\C(C)C

| conformer | shape | relative energy (eV) |
| --- | --- | --- |
| 1 | C1-C2-C3-C4 122°; C2-C3-C4-O5 59°; C3-C4-O5-C6 72°; C4-O5-C6-C7 -148°; C6-C7-C8-C9 -119° | 0.000 |
| 2 | C1-C2-C3-C4 119°; C2-C3-C4-O5 63°; C3-C4-O5-C6 -174°; C4-O5-C6-C7 -169°; C6-C7-C8-C9 123° | 0.001 |
| 3 | C1-C2-C3-C4 120°; C2-C3-C4-O5 63°; C3-C4-O5-C6 -179°; C4-O5-C6-C7 168°; C6-C7-C8-C9 122° | 0.002 |
| 4 | C1-C2-C3-C4 -118°; C2-C3-C4-O5 -175°; C3-C4-O5-C6 -178°; C4-O5-C6-C7 -168°; C6-C7-C8-C9 117° | 0.009 |
| 5 | C1-C2-C3-C4 -115°; C2-C3-C4-O5 -178°; C3-C4-O5-C6 -180°; C4-O5-C6-C7 165°; C6-C7-C8-C9 121° | 0.010 |

## CO[SiH2]Oc1ccccc1

| conformer | shape | relative energy (eV) |
| --- | --- | --- |
| 1 | C1-O2-Si3-O4 -58°; O2-Si3-O4-C5 -67°; Si3-O4-C5-C6 23° | 0.000 |
| 2 | C1-O2-Si3-O4 -80°; O2-Si3-O4-C5 61°; Si3-O4-C5-C6 30° | 0.052 |
| 3 | C1-O2-Si3-O4 -60°; O2-Si3-O4-C5 173°; Si3-O4-C5-C6 13° | 0.066 |
| 4 | C1-O2-Si3-O4 172°; O2-Si3-O4-C5 74°; Si3-O4-C5-C6 147° | 0.080 |
| 5 | C1-O2-Si3-O4 179°; O2-Si3-O4-C5 179°; Si3-O4-C5-C6 -179° | 0.152 |

## O[C@@H]([C@@H](Cl)c1ccc(Br)cn1)n1cnnc1Cn1nccn1

| conformer | shape | relative energy (eV) |
| --- | --- | --- |
| 1 | H23-O1-C2-C3 166°; O1-C2-C3-Cl4 176°; C2-C3-C5-C6 135°; O1-C2-N12-C13 -72°; N15-C16-C17-N18 100°; hydrogen bond O1-H···N22 2.01 Å | 0.000 |
| 2 | H23-O1-C2-C3 -34°; O1-C2-C3-Cl4 -61°; C2-C3-C5-C6 133°; O1-C2-N12-C13 -15°; N15-C16-C17-N18 143°; hydrogen bond O1-H···N11 1.90 Å | 0.067 |
| 3 | H23-O1-C2-C3 -40°; O1-C2-C3-Cl4 -176°; C2-C3-C5-C6 134°; O1-C2-N12-C13 144°; N15-C16-C17-N18 120°; hydrogen bond O1-H···N19 1.90 Å | 0.093 |
| 4 | H23-O1-C2-C3 50°; O1-C2-C3-Cl4 161°; C2-C3-C5-C6 -131°; O1-C2-N12-C13 -53°; N15-C16-C17-N18 -118°; hydrogen bond O1-H···N11 1.92 Å | 0.095 |

## O[C@@H]([C@H](Cl)c1ccc(Br)cn1)n1cnnc1Cn1nccn1

| conformer | shape | relative energy (eV) |
| --- | --- | --- |
| 1 | H23-O1-C2-C3 166°; O1-C2-C3-Cl4 -64°; C2-C3-C5-C6 -145°; O1-C2-N12-C13 -69°; N15-C16-C17-N18 102°; hydrogen bond O1-H···N22 2.12 Å | 0.000 |
| 2 | H23-O1-C2-C3 -52°; O1-C2-C3-Cl4 -162°; C2-C3-C5-C6 61°; O1-C2-N12-C13 165°; N15-C16-C17-N18 108°; hydrogen bond O1-H···N22 1.84 Å | 0.024 |
| 3 | H23-O1-C2-C3 168°; O1-C2-C3-Cl4 -65°; C2-C3-C5-C6 70°; O1-C2-N12-C13 -72°; N15-C16-C17-N18 99°; hydrogen bond O1-H···N19 2.01 Å | 0.063 |
| 4 | H23-O1-C2-C3 163°; O1-C2-C3-Cl4 52°; C2-C3-C5-C6 104°; O1-C2-N12-C13 -73°; N15-C16-C17-N18 99°; hydrogen bond O1-H···N19 1.98 Å | 0.069 |